Acidities (calculated, isolated molecules, 298.15 K, ±0.5 kcal/mol)

NC1CCCC(C2CC2)N1:

ion formed	atom	deprotonation enthalpy (kcal/mol)
NC1CCCC(C2CC2)[N-]1	N	380.3
[NH-]C1CCCC(C2CC2)N1	N	390.5

COC(=O)N1CCC(O)CC1:

ion formed	atom	deprotonation enthalpy (kcal/mol)
COC(=O)N1CCC([O-])CC1	O	365.9

COC(CCN)=NCSC:

ion formed	atom	deprotonation enthalpy (kcal/mol)
COC(CC[NH-])=NCSC	N	384.3